Computed conformers (gas phase, atoms numbered as in the SMILES, hydrogens last, from a machine-learned potential, ±0.004 eV):

O=C(O)Cc1nccc(-c2ccncc2)n1

conformer: shape | energy above the lowest (eV)
1: O1-C2-O3-H17 0°; O1-C2-C4-C5 1°; C2-C4-C5-N6 93°; C8-C9-C10-C11 21° | 0.000
2: O1-C2-O3-H17 175°; O1-C2-C4-C5 -145°; C2-C4-C5-N6 -44°; C8-C9-C10-C11 -160°; hydrogen bond O3-H···N6 1.82 Å | 0.003
3: O1-C2-O3-H17 0°; O1-C2-C4-C5 -1°; C2-C4-C5-N6 -89°; C8-C9-C10-C11 22° | 0.007
4: O1-C2-O3-H17 -175°; O1-C2-C4-C5 148°; C2-C4-C5-N6 -144°; C8-C9-C10-C11 150°; hydrogen bond O3-H···N16 1.79 Å | 0.017

O=C(O)Cc1nccc(CCl)n1

1: O1-C2-O3-H13 -175°; O1-C2-C4-C5 146°; C2-C4-C5-N6 43°; C8-C9-C10-Cl11 5°; hydrogen bond O3-H···N6 1.81 Å | 0.000
2: O1-C2-O3-H13 0°; O1-C2-C4-C5 2°; C2-C4-C5-N6 -95°; C8-C9-C10-Cl11 -4° | 0.005
3: O1-C2-O3-H13 0°; O1-C2-C4-C5 2°; C2-C4-C5-N6 91°; C8-C9-C10-Cl11 69° | 0.032
4: O1-C2-O3-H13 175°; O1-C2-C4-C5 -143°; C2-C4-C5-N6 135°; C8-C9-C10-Cl11 70°; hydrogen bond O3-H···N12 1.83 Å | 0.053

O=C(O)Cc1nccc(Oc2ccccc2)n1

1: O1-C2-O3-H18 176°; O1-C2-C4-C5 -144°; C2-C4-C5-N6 135°; C8-C9-O10-C11 -178°; C9-O10-C11-C12 81°; hydrogen bond O3-H···N17 1.83 Å | 0.000
2: O1-C2-O3-H18 -176°; O1-C2-C4-C5 150°; C2-C4-C5-N6 39°; C8-C9-O10-C11 -179°; C9-O10-C11-C12 85°; hydrogen bond O3-H···N6 1.78 Å | 0.011
3: O1-C2-O3-H18 -1°; O1-C2-C4-C5 -7°; C2-C4-C5-N6 110°; C8-C9-O10-C11 -170°; C9-O10-C11-C12 58° | 0.031
4: O1-C2-O3-H18 -1°; O1-C2-C4-C5 -6°; C2-C4-C5-N6 106°; C8-C9-O10-C11 -173°; C9-O10-C11-C12 -125° | 0.032

O=C(O)c1ccnc(C2CC2)n1

1: O1-C2-O3-H13 180°; O1-C2-C4-C5 0°; N7-C8-C9-C10 34°; hydrogen bond O3-H···N12 1.98 Å | 0.000
2: O1-C2-O3-H13 -180°; O1-C2-C4-C5 0°; N7-C8-C9-C10 -146°; hydrogen bond O3-H···N12 1.99 Å | 0.019
3: O1-C2-O3-H13 0°; O1-C2-C4-C5 0°; N7-C8-C9-C10 -146° | 0.146
4: O1-C2-O3-H13 -180°; O1-C2-C4-C5 0°; N7-C8-C9-C10 129°; hydrogen bond O3-H···N12 1.98 Å | 0.214